Calculated positions (Å), a relaxed molecule. Atoms in no particular order

atom x y z
H1 -2.111 -1.371 -1.541
H2 1.004 -1.568 2.830
H3 -0.970 -2.235 0.607
C4 -1.261 0.567 -1.330
H5 3.387 -3.320 2.024
H6 -3.275 2.628 0.461
H7 -1.886 5.281 -0.678
C8 1.398 -2.476 2.372
H9 1.181 -3.483 0.459
C10 1.154 -2.461 0.846
C11 -0.051 -1.726 0.300
H12 -2.113 4.721 0.975
C13 -0.297 2.771 -1.124
C14 0.002 -1.622 -1.220
H15 1.055 -3.340 2.938
H16 -3.162 0.314 -0.376
C17 -1.392 3.214 -0.376
H18 0.924 -1.123 -1.524
C19 -1.473 4.637 0.099
C20 -2.353 1.002 -0.588
C21 2.910 -2.343 2.086
H22 3.165 -2.114 -0.159
Cl23 -1.095 -0.923 -3.596
C24 2.548 -1.809 0.683
H25 0.511 3.459 -1.338
C26 -1.183 -0.859 -1.791
C27 -2.417 2.309 -0.116
H28 0.019 -2.620 -1.662
C29 -0.230 1.469 -1.594
H30 -0.084 -0.723 0.736
H31 2.460 -0.722 0.686
H32 3.499 -1.702 2.738
H33 0.621 1.152 -2.184
H34 -0.487 5.020 0.356

Bonds of each atom but hydrogen, with their lengths:
C4: C20 1.390, C26 1.501, C29 1.395
C8: H2 1.091, C10 1.545, H15 1.088, C21 1.545
C10: C8 1.545, H9 1.093, C11 1.513, C24 1.548
C11: H3 1.094, C10 1.513, C14 1.524, H30 1.094
C13: C17 1.398, H25 1.083, C29 1.386
C14: C11 1.524, H18 1.092, C26 1.521, H28 1.092
C17: C13 1.398, C19 1.502, C27 1.392
C19: H7 1.090, H12 1.088, C17 1.502, H34 1.089
C20: C4 1.390, H16 1.083, C27 1.391
C21: H5 1.089, C8 1.545, C24 1.544, H32 1.088
Cl23: C26 1.808
C24: C10 1.548, C21 1.544, H22 1.088, H31 1.091
C26: H1 1.089, C4 1.501, C14 1.521, Cl23 1.808
C27: H6 1.082, C17 1.392, C20 1.391
C29: C4 1.395, C13 1.386, H33 1.083

Aromatic bonds: C4:C20, C4:C29, C13:C17, C13:C29, C17:C27, C20:C27

C26 [C@@H]: H1, Cl23, C14 clockwise seen from C4

SMILES: Cc1ccc([C@@H](Cl)CCC2CCC2)cc1

Atoms in the order of the SMILES: C19, C17, C13, C29, C4, C26, Cl23, C14, C11, C10, C8, C21, C24, C20, C27